# Enthalpies of homolysis (calculated, gas phase, 298.15 K, ±0.5 kcal/mol)

## COC#Cc1ccsc1

bond  radicals formed                        enthalpy of homolysis (kcal/mol)
C-O   methyl radical, [CH3] + [O]C#Cc1ccsc1  42.5
C-H   [CH2]OC#Cc1ccsc1 + hydrogen atom, [H]  99.8
C-O   methoxy radical, C[O] + [C]#Cc1ccsc1   108.8
C-H   COC#Cc1[c]csc1 + hydrogen atom, [H]    116.3
C-H   COC#Cc1c[c]sc1 + hydrogen atom, [H]    117.6
C-H   COC#Cc1[c]scc1 + hydrogen atom, [H]    118.7
C-C   [C]#COC + [c]1ccsc1                    133.7

## COC#Cc1ncnn1C#N

bond  radicals formed                           enthalpy of homolysis (kcal/mol)
C-O   methyl radical, [CH3] + N#Cn1ncnc1C#C[O]  47.1
C-H   [CH2]OC#Cc1ncnn1C#N + hydrogen atom, [H]  101.2
C-N   COC#CC1=NC=N[N]1 + [C]#N                  103.3
C-O   methoxy radical, C[O] + [C]#Cc1ncnn1C#N   117.8
C-H   COC#Cc1n[c]nn1C#N + hydrogen atom, [H]    119.0
C-C   [C]#COC + N#Cn1[c]ncn1                    139.5